## Computed conformers (gas phase, atoms numbered as in the SMILES, hydrogens last, ±0.4 kJ/mol)

### CO[C@H](C=O)N(c1nnon1)[C@@]1(C)CNC[C@H](C)C1

| conformer | shape | ΔE (kJ/mol) |
| --- | --- | --- |
| 1 | C1-O2-C3-C4 -153°; O2-C3-C4-O5 10°; O2-C3-N6-C7 -113°; C3-N6-C7-N8 150°; C3-N6-C12-C13 -90°; N6 on C12 axial; C13 on C12 equatorial; C18 on C17 equatorial | 0.0 |
| 2 | C1-O2-C3-C4 -167°; O2-C3-C4-O5 -171°; O2-C3-N6-C7 -115°; C3-N6-C7-N8 8°; C3-N6-C12-C13 -10° | 28.8 |
| 3 | C1-O2-C3-C4 -168°; O2-C3-C4-O5 -178°; O2-C3-N6-C7 64°; C3-N6-C7-N8 -170°; C3-N6-C12-C13 11°; N6 on C12 equatorial; C13 on C12 axial; C18 on C17 axial | 29.3 |
| 4 | C1-O2-C3-C4 -79°; O2-C3-C4-O5 28°; O2-C3-N6-C7 66°; C3-N6-C7-N8 29°; C3-N6-C12-C13 83°; N6 on C12 equatorial; C13 on C12 axial; C18 on C17 axial | 29.9 |
| 5 | C1-O2-C3-C4 -157°; O2-C3-C4-O5 -176°; O2-C3-N6-C7 -107°; C3-N6-C7-N8 -15°; C3-N6-C12-C13 -95° | 30.5 |

### F[C@H](COc1ccccc1)c1ccco1

| conformer | shape | ΔE (kJ/mol) |
| --- | --- | --- |
| 1 | F1-C2-C3-O4 174°; C2-C3-O4-C5 178°; C3-O4-C5-C6 -179°; F1-C2-C11-C12 -107° | 0.0 |
| 2 | F1-C2-C3-O4 69°; C2-C3-O4-C5 -176°; C3-O4-C5-C6 178°; F1-C2-C11-C12 -107° | 0.7 |
| 3 | F1-C2-C3-O4 -67°; C2-C3-O4-C5 -180°; C3-O4-C5-C6 0°; F1-C2-C11-C12 89° | 4.0 |
| 4 | F1-C2-C3-O4 75°; C2-C3-O4-C5 78°; C3-O4-C5-C6 -178°; F1-C2-C11-C12 13° | 4.8 |
| 5 | F1-C2-C3-O4 66°; C2-C3-O4-C5 -101°; C3-O4-C5-C6 16°; F1-C2-C11-C12 -104° | 5.6 |

### CNc1cc(C(N)=O)cc2ncsc12

| conformer | shape | ΔE (kJ/mol) |
| --- | --- | --- |
| 1 | C1-N2-C3-C4 -12°; C4-C5-C6-N7 163°; C5-C6-N7-H20 -21° | 0.0 |
| 2 | C1-N2-C3-C4 12°; C4-C5-C6-N7 23°; C5-C6-N7-H20 24° | 5.3 |
| 3 | C1-N2-C3-C4 -136°; C4-C5-C6-N7 -163°; C5-C6-N7-H20 19° | 10.4 |
| 4 | C1-N2-C3-C4 -134°; C4-C5-C6-N7 -24°; C5-C6-N7-H20 -24° | 16.1 |